Reaction enthalpies from bond strengths, calculated (gas phase, 298.15 K, bond dissociation enthalpies in kJ/mol, ±2 kJ/mol)

C#Cc1ccc(OC(C)=O)cn1 + O (water) → CC(=O)Oc1ccc(O)nc1 + C#C (acetylene): ΔH 16.6 kJ/mol
  broken: C-C in C#Cc1ccc(OC(C)=O)cn1 558.3, O-H in O (water) 496.4
  formed: C-O in CC(=O)Oc1ccc(O)nc1 480.9, C-H in C#C (acetylene) 557.2

C#Cc1ccc(OC(C)=O)nc1 + Br (hydrogen bromide) → CC(=O)Oc1ccc(Br)cn1 + C#C (acetylene): ΔH 52.1 kJ/mol
  broken: C-C in C#Cc1ccc(OC(C)=O)nc1 588.6, Br-H in Br (hydrogen bromide) 364.7
  formed: C-Br in CC(=O)Oc1ccc(Br)cn1 344.0, C-H in C#C (acetylene) 557.2

C#Cc1ccc(S)nc1 + C (methane) → C#CC (propyne) + Sc1ccccn1 (2-mercaptopyridine): ΔH 21.8 kJ/mol
  broken: C-C in C#Cc1ccc(S)nc1 589.3, C-H in C (methane) 438.0
  formed: C-C in C#CC (propyne) 528.0, C-H in Sc1ccccn1 (2-mercaptopyridine) 477.5

C#Cc1ccc(SC)nc1 + CCl (chloromethane) → C#CC (propyne) + CSc1ccc(Cl)cn1: ΔH 5.4 kJ/mol
  broken: C-C in C#Cc1ccc(SC)nc1 589.9, C-Cl in CCl (chloromethane) 349.7
  formed: C-C in C#CC (propyne) 528.0, C-Cl in CSc1ccc(Cl)cn1 406.2

C#Cc1ccc([N+](=O)[O-])cn1 + BrBr (bromine) → C#Cc1ccc([N+](=O)[O-])c(Br)n1 + Br (hydrogen bromide): ΔH -18.0 kJ/mol
  broken: C-H in C#Cc1ccc([N+](=O)[O-])cn1 457.8, Br-Br in BrBr (bromine) 192.5
  formed: C-Br in C#Cc1ccc([N+](=O)[O-])c(Br)n1 303.6, H-Br in Br (hydrogen bromide) 364.7